Computed positions (Å) and forces (eV/Å, ±0.009), distorted molecules. Atoms in the order of the SMILES, hydrogens last

C=C/C=C(\O)C(=O)[C@H]1CO1

Energy above the relaxed shape: 4.38 eV

C1: at (-0.01, -2.86, -2.01); force (2.55, -10.30, -0.84)
C2: at (-0.44, -1.75, -1.92); force (-1.14, 9.77, 5.07)
C3: at (-0.23, -0.79, -0.76); force (4.33, -15.50, -2.02)
C4: at (-0.64, 0.30, -0.73); force (-4.63, 16.26, 2.83)
O5: at (-1.31, 0.91, -1.72); force (-1.16, 4.98, 1.65)
C6: at (-0.41, 1.36, 0.58); force (0.36, -4.03, -1.34)
O7: at (-0.80, 2.49, 0.52); force (-0.37, 0.62, -0.32)
C8: at (0.33, 0.74, 1.76); force (0.07, 1.98, 1.46)
C9: at (1.17, 1.76, 2.50); force (-1.43, -2.14, 0.18)
O10: at (-0.06, 1.36, 3.10); force (0.13, -0.75, -2.08)
H11: at (0.33, -3.48, -1.25); force (1.07, -0.38, 1.66)
H12: at (-0.22, -3.48, -2.83); force (-0.11, -0.37, -1.53)
H13: at (-0.81, -1.22, -2.63); force (-2.65, 2.51, -5.02)
H14: at (0.27, -1.36, -0.06); force (0.98, -0.06, 2.07)
H15: at (-1.53, 2.02, -1.30); force (1.07, -4.72, -1.59)
H16: at (0.60, -0.35, 1.79); force (-0.50, 1.37, -0.05)
H17: at (1.23, 2.77, 2.18); force (0.14, 0.50, -0.32)
H18: at (1.94, 1.28, 3.05); force (1.27, 0.25, 0.20)

FC/C=C\CBr

Energy above the relaxed shape: 2.98 eV

F1: at (-2.01, 1.57, -0.61); force (-0.85, -0.67, -0.05)
C2: at (-1.21, 0.90, 0.34); force (-3.29, 3.70, 3.20)
C3: at (0.10, 1.18, -0.10); force (4.38, -10.90, -0.05)
C4: at (1.02, -0.05, -0.31); force (-0.91, 7.25, -0.45)
C5: at (0.56, -1.34, -0.29); force (3.23, -5.66, -1.14)
Br6: at (1.42, -2.27, 1.30); force (-0.02, -0.05, 0.60)
H7: at (-1.47, 1.53, 1.36); force (0.84, -1.54, -2.19)
H8: at (-1.62, -0.11, 0.59); force (0.90, 0.59, -0.92)
H9: at (0.72, 1.90, -0.34); force (1.60, 5.04, -0.66)
H10: at (2.11, 0.04, -0.63); force (-1.80, 0.45, 0.68)
H11: at (1.21, -2.07, -1.04); force (-2.56, 2.10, 1.32)
H12: at (-0.44, -1.57, -0.12); force (-1.52, -0.31, -0.35)

C=C(N)/C=C\C(F)(F)F

Energy above the relaxed shape: 1.05 eV

C1: at (-0.53, 0.56, -2.33); force (2.50, 0.46, -3.26)
C2: at (-0.04, 0.21, -1.12); force (0.45, 0.03, -0.25)
N3: at (1.32, 0.07, -0.87); force (-0.04, -0.03, 0.09)
C4: at (-1.00, 0.07, -0.03); force (-0.11, 0.02, -0.06)
C5: at (-0.85, -0.15, 1.28); force (0.01, 0.00, -0.02)
C6: at (0.41, -0.33, 2.07); force (0.04, -0.02, 0.02)
F7: at (0.11, -0.58, 3.35); force (-0.01, 0.01, -0.01)
F8: at (1.16, -1.37, 1.64); force (-0.01, 0.01, 0.00)
F9: at (1.20, 0.75, 2.06); force (-0.01, 0.00, -0.01)
H10: at (-1.58, 0.75, -2.47); force (0.08, 0.06, -0.27)
H11: at (0.32, 0.72, -3.44); force (-2.87, -0.56, 3.80)
H12: at (1.57, -0.67, -0.24); force (-0.01, 0.01, 0.00)
H13: at (1.88, 0.04, -1.71); force (-0.02, 0.01, -0.05)
H14: at (-2.03, 0.17, -0.36); force (0.00, 0.00, 0.01)
H15: at (-1.74, -0.21, 1.90); force (0.00, 0.00, -0.01)